# Calculated enthalpies of isomers (gas phase, 298.15 K)

## C15H19N5O2S (±1.4 kJ/mol)

isomer	ΔH relative to the lowest isomer listed (kJ/mol)
O=C(O[C@H]1CCC[C@H](/C=C/c2cnn[nH]2)CCC1)c1nncs1	0.0
O=C(O[C@H]1CCC[C@@H](/C=C/c2cnn[nH]2)CCC1)c1nncs1	0.7
O=C(O[C@H]1CCC[C@@H](/C=C\c2cnn[nH]2)CCC1)c1nncs1	5.3
O=C(O[C@H]1CCC[C@H](/C=C\c2cnn[nH]2)CCC1)c1nncs1	5.4

## C7H11NO (±1.7 kJ/mol)

isomer	ΔH relative to the lowest isomer listed (kJ/mol)
CC[C@@H]1C=C(C(N)=O)C1	0.0
CC(=O)CC1=C[C@@H]1CN	171.0
CC(=O)[C@@H]1C=C1N(C)C	181.0

## C9H18O2 (±0.9 kJ/mol)

isomer	ΔH relative to the lowest isomer listed (kJ/mol)
CO[C@@H]1CCCO[C@@H](C)CC1	0.0
CO[C@@H]1CCCO[C@H](C)CC1	3.9

## C13H14O (±1 kJ/mol)

isomer	ΔH relative to the lowest isomer listed (kJ/mol)
C#CC/C(C)=C\c1ccc(OC)cc1	0.0
C#CC/C(C)=C/c1ccc(OC)cc1	3.0

## C12H11NO3 (±3 kJ/mol)

isomer	ΔH relative to the lowest isomer listed (kJ/mol)
O=C(Oc1cccc(CO)c1)c1ccc[nH]1	0.0
C#Cc1cc(C(=O)OC/C=N/O)ccc1C	274.9

## C11H16N2 (±2 kJ/mol)

isomer	ΔH relative to the lowest isomer listed (kJ/mol)
NC[C@@H]1CCN(c2ccccc2)C1	0.0
N[C@@H]1CCN(Cc2ccccc2)C1	10.9
CN1CCN(c2ccccc2)CC1	32.9
NN1CC[C@@H](Cc2ccccc2)C1	75.2

## C7H13N (±0.8 kJ/mol)

isomer	ΔH relative to the lowest isomer listed (kJ/mol)
C/N=C/C=C/C(C)C	0.0
C/N=C/C=C\C(C)C	6.8
C/N=C\C=C\C(C)C	14.2
C/N=C\C=C/C(C)C	22.5

## C11H13F3N4O (±1.2 kJ/mol)

isomer	ΔH relative to the lowest isomer listed (kJ/mol)
FC(F)(F)[C@@H]1C[C@@H]2OCC[C@@]21NCc1nccnn1	0.0
FC(F)(F)[C@@H]1C[C@H]2OCC[C@]21NCc1nccnn1	3.5
FC(F)(F)[C@@H]1C[C@H]2OCC[C@@]21NCc1nccnn1	124.9
FC(F)(F)[C@@H]1C[C@@H]2OCC[C@]21NCc1nccnn1	128.1